**Bond dissociation enthalpy by substituent (calculated, gas phase, 298.15 K, ±0.5 kcal/mol)**

| substituent | molecule | product | bond dissociation enthalpy (kcal/mol) |
| --- | --- | --- | --- |
| amino | CN(CN)C(=O)CCc1ccccc1 | C[N]C(=O)CCc1ccccc1 + [CH2]N | 86.3 |
| acetyl | CC(=O)CN(C)C(=O)CCc1ccccc1 | [CH2]C(C)=O + C[N]C(=O)CCc1ccccc1 | 83.6 |
| carboxy | CN(CC(=O)O)C(=O)CCc1ccccc1 | C[N]C(=O)CCc1ccccc1 + [CH2]C(=O)O | 87.0 |
| fluoro | CN(CF)C(=O)CCc1ccccc1 | C[N]C(=O)CCc1ccccc1 + [CH2]F | 95.1 |
| methoxycarbonyl | COC(=O)CN(C)C(=O)CCc1ccccc1 | [CH2]C(=O)OC + C[N]C(=O)CCc1ccccc1 | 84.8 |
| ethyl | CCCN(C)C(=O)CCc1ccccc1 | [CH2]CC + C[N]C(=O)CCc1ccccc1 | 89.7 |
| carbamoyl | CN(CC(N)=O)C(=O)CCc1ccccc1 | C[N]C(=O)CCc1ccccc1 + [CH2]C(N)=O | 88.3 |
| methylthio | CSCN(C)C(=O)CCc1ccccc1 | [CH2]SC + C[N]C(=O)CCc1ccccc1 | 84.0 |
| cyano | CN(CC#N)C(=O)CCc1ccccc1 | C[N]C(=O)CCc1ccccc1 + [CH2]C#N | 79.2 |
| ethynyl | C#CCN(C)C(=O)CCc1ccccc1 | C#C[CH2] + C[N]C(=O)CCc1ccccc1 | 76.2 |
| acetoxy | CC(=O)OCN(C)C(=O)CCc1ccccc1 | [CH2]OC(C)=O + C[N]C(=O)CCc1ccccc1 | 91.5 |
| mercapto | CN(CS)C(=O)CCc1ccccc1 | C[N]C(=O)CCc1ccccc1 + [CH2]S | 84.5 |

| substituent | molecule | product | bond dissociation enthalpy (kcal/mol) |
| --- | --- | --- | --- |
| H | C=C(C)NCC(=O)O | C=C(C)[NH] + [CH2]C(=O)O | 69.3 |
| 2-oxopropyl | C=C(C)NC(CC(C)=O)C(=O)O | C=C(C)[NH] + CC(=O)C[CH]C(=O)O | 68.7 |
| acetyl | C=C(C)NC(C(C)=O)C(=O)O | C=C(C)[NH] + CC(=O)[CH]C(=O)O | 66.1 |
| tert-butyl | C=C(C)NC(C(=O)O)C(C)(C)C | C=C(C)[NH] + CC(C)(C)[CH]C(=O)O | 66.7 |
| allyl | C=CCC(NC(=C)C)C(=O)O | C=CC[CH]C(=O)O + C=C(C)[NH] | 67.4 |
| chloro | C=C(C)NC(Cl)C(=O)O | C=C(C)[NH] + O=C(O)[CH]Cl | 69.0 |

| substituent | molecule | product | bond dissociation enthalpy (kcal/mol) |
| --- | --- | --- | --- |
| fluoro | NCc1cc2cccc(F)c2[nH]1 | NCc1cc2[c]ccc(F)c2[nH]1 + [H] | 113.8 |
| cyclopropyl | NCc1cc2cccc(C3CC3)c2[nH]1 | NCc1cc2[c]ccc(C3CC3)c2[nH]1 + [H] | 113.0 |
| acetamido | CC(=O)Nc1cccc2cc(CN)[nH]c12 | CC(=O)Nc1cc[c]c2cc(CN)[nH]c12 + [H] | 113.5 |
| methoxy | COc1cccc2cc(CN)[nH]c12 | COc1cc[c]c2cc(CN)[nH]c12 + [H] | 113.8 |
| methoxycarbonyl | COC(=O)c1cccc2cc(CN)[nH]c12 | COC(=O)c1cc[c]c2cc(CN)[nH]c12 + [H] | 112.8 |
| mercapto | NCc1cc2cccc(S)c2[nH]1 | NCc1cc2[c]ccc(S)c2[nH]1 + [H] | 113.0 |
| ethynyl | C#Cc1cccc2cc(CN)[nH]c12 | C#Cc1cc[c]c2cc(CN)[nH]c12 + [H] | 113.1 |
| benzyl | NCc1cc2cccc(Cc3ccccc3)c2[nH]1 | NCc1cc2[c]ccc(Cc3ccccc3)c2[nH]1 + [H] | 113.0 |
| bromo | NCc1cc2cccc(Br)c2[nH]1 | NCc1cc2[c]ccc(Br)c2[nH]1 + [H] | 113.4 |
| nitro | NCc1cc2cccc([N+](=O)[O-])c2[nH]1 | NCc1cc2[c]ccc([N+](=O)[O-])c2[nH]1 + [H] | 113.3 |
| carboxy | NCc1cc2cccc(C(=O)O)c2[nH]1 | NCc1cc2[c]ccc(C(=O)O)c2[nH]1 + [H] | 112.8 |
| cyano | N#Cc1cccc2cc(CN)[nH]c12 | N#Cc1cc[c]c2cc(CN)[nH]c12 + [H] | 113.2 |